**Calculated deprotonation enthalpies of NC1COC(CO)C1 (isolated molecules, 298.15 K, ±0.5 kcal/mol)**

ion formed	atom	deprotonation enthalpy (kcal/mol)
NC1COC(C[O-])C1	O	367.8